# Calculated reaction energies (isolated molecules, 298.15 K, from a machine-learned potential, ±4 kJ/mol)

reaction: type, ΔH (kJ/mol)
- C=CC(OCC=CP(C)C)OC(F)(F)F + C (methane) → C=CC (propene) + CP(C)C=CCOCOC(F)(F)F: exchange of groups with methane, 22.7
- C=CC(OCC=CP(C)C)OC(F)(F)F + C=CC=C (1,3-butadiene) → CP(C)C=CCOC(OC(F)(F)F)C1CC=CCC1: Diels-Alder reaction with 1,3-butadiene, -174.3
- C=CC(OCC=CP(C)C)OC(F)(F)F + Br (hydrogen bromide) → C=CC(OCCC(Br)P(C)C)OC(F)(F)F: addition of hydrogen bromide to the C=C bond, -69.9
- C=CC(OCC=CP(C)C)OC(F)(F)F + BrBr (bromine) → C=CC(OCC(Br)C(Br)P(C)C)OC(F)(F)F: addition of bromine to the C=C bond, -113.1
- C=CC(OCC=CP(C)C)OC(F)(F)F + C=CC=C (1,3-butadiene) → C=CC(OCC1CC=CCC1P(C)C)OC(F)(F)F: Diels-Alder reaction with 1,3-butadiene, -155.5
- C=CC(OCC=CP(C)C)OC(F)(F)F + C (methane) → C=CC(OC)OC(F)(F)F + CC=CP(C)C: exchange of groups with methane, 17.9
- C=CC(OCC=CP(C)C)OC(F)(F)F + Cl (hydrogen chloride) → CP(C)C=CCOC(CCCl)OC(F)(F)F: addition of hydrogen chloride to the C=C bond, -66.4
- C=CC(OCC=CP(C)C)OC(F)(F)F + Br (hydrogen bromide) → CC(Br)C(OCC=CP(C)C)OC(F)(F)F: addition of hydrogen bromide to the C=C bond, -79.4
- C=CC(OCC=CS(C)(=O)=O)C1CC1 + ClCl (chlorine) → C=CC(OCC=CS(C)(=O)=O)C1CC1Cl + Cl (hydrogen chloride): chlorination of a saturated carbon, -115.4
- C=CC(OCC=CS(C)(=O)=O)C1CC1 + C (methane) → C=CC (propene) + CS(=O)(=O)C=CCOCC1CC1: exchange of groups with methane, 23.4
- C=CC(OCC=CS(C)(=O)=O)C1CC1 + ClCl (chlorine) → C=CC(OCC=CS(=O)(=O)CCl)C1CC1 + Cl (hydrogen chloride): chlorination of a saturated carbon, -95.6
- C=CC(OCC=CS(C)(=O)=O)C1CC1 + [H][H] (hydrogen) → C=CC(OCCCS(C)(=O)=O)C1CC1: hydrogenation of the C=C bond, -127.1
- C=CC(OCC=CS(C)(=O)=O)C1CC1 + C=CC=C (1,3-butadiene) → C=CC(OCC1CC=CCC1S(C)(=O)=O)C1CC1: Diels-Alder reaction with 1,3-butadiene, -176.2
- C=CC(OCC=CS(C)(=O)=O)C1CC1 + [H][H] (hydrogen) → C=CC(CCC)OCC=CS(C)(=O)=O: opening of the three-membered ring with hydrogen, -146.5
- C=CC(OCC=CS(C)(=O)=O)C1CC1 + BrBr (bromine) → C=CC(OCC(Br)C(Br)S(C)(=O)=O)C1CC1: addition of bromine to the C=C bond, -97.4
- C=CC(OCC=CS(C)(=O)=O)C1CC1 + Cl (hydrogen chloride) → CC(Cl)C(OCC=CS(C)(=O)=O)C1CC1: addition of hydrogen chloride to the C=C bond, -72.8